Conformers, calculated (isolated molecules, atoms numbered as in the SMILES, hydrogens last, ±0.4 kJ/mol)

**O=C(O)CCO/C=C\Cc1ccccc1**

conformer,shape,relative energy (kJ/mol)
1,O1-C2-O3-H16 0°; O1-C2-C4-C5 -25°; C2-C4-C5-O6 -68°; C4-C5-O6-C7 176°; C5-O6-C7-C8 -154°,0.00
2,O1-C2-O3-H16 1°; O1-C2-C4-C5 -40°; C2-C4-C5-O6 -77°; C4-C5-O6-C7 80°; C5-O6-C7-C8 -153°,1.49
3,O1-C2-O3-H16 0°; O1-C2-C4-C5 3°; C2-C4-C5-O6 -179°; C4-C5-O6-C7 176°; C5-O6-C7-C8 166°,3.29
4,O1-C2-O3-H16 0°; O1-C2-C4-C5 7°; C2-C4-C5-O6 -179°; C4-C5-O6-C7 78°; C5-O6-C7-C8 -149°,4.88

**C=CCCOC(C)=O**

conformer,shape,relative energy (kJ/mol)
1,C1-C2-C3-C4 118°; C2-C3-C4-O5 -63°; C3-C4-O5-C6 98°; C4-O5-C6-C7 -176°,0.00
2,C1-C2-C3-C4 114°; C2-C3-C4-O5 179°; C3-C4-O5-C6 -82°; C4-O5-C6-C7 179°,0.09
3,C1-C2-C3-C4 -120°; C2-C3-C4-O5 57°; C3-C4-O5-C6 78°; C4-O5-C6-C7 -178°,0.24
4,C1-C2-C3-C4 116°; C2-C3-C4-O5 174°; C3-C4-O5-C6 82°; C4-O5-C6-C7 -179°,0.60
5,C1-C2-C3-C4 117°; C2-C3-C4-O5 178°; C3-C4-O5-C6 -179°; C4-O5-C6-C7 -179°,1.08